Calculated bonds broken and formed (isolated molecules, 298.15 K, bond dissociation enthalpies in kJ/mol, ±2 kJ/mol)

CC1C=CC(B(O)O)C=C1 + Cl → CC1C=CC(Cl)(B(O)O)C=C1 + [H][H]; broken C-H in CC1C=CC(B(O)O)C=C1 302.3, Cl-H in Cl 431.1; formed C-Cl in CC1C=CC(Cl)(B(O)O)C=C1 240.9, H-H in [H][H] 435.4; ΔH 733.4 - 676.3 = 57.1 kJ/mol

CC(C)C1COC1=O + ClCl → CC(CCl)C1COC1=O + Cl; broken C-H in CC(C)C1COC1=O 428.0, Cl-Cl in ClCl 242.0; formed C-Cl in CC(CCl)C1COC1=O 357.2, H-Cl in Cl 431.1; ΔH 670.0 - 788.3 = -118.3 kJ/mol